Calculated reaction thermochemistry (gas phase, 298.15 K, ±0.8 kcal/mol)

reaction: heat of reaction (kcal/mol)
- C=CC(OC=N)c1ccc(C(F)(F)F)cc1 + C -> C=C + CC(OC=N)c1ccc(C(F)(F)F)cc1: 3.2
- C=CC(OC=N)c1ccc(C(F)(F)F)cc1 + Cl -> CC(Cl)C(OC=N)c1ccc(C(F)(F)F)cc1: -17.7
- C=CC(OC=N)c1ccc(C(F)(F)F)cc1 + ClCl -> C=CC(Cl)(OC=N)c1ccc(C(F)(F)F)cc1 + Cl: -26.1
- C=CC(OC=N)c1ccc(C(F)(F)F)cc1 + Cl -> N=COC(CCCl)c1ccc(C(F)(F)F)cc1: -16.7
- CC(=O)N1CCN(C(F)(F)F)CC1 + ClCl -> CC(=O)N1CCN(C(F)(F)F)CC1Cl + Cl: -31.4
- CC(=O)N1CCN(C(F)(F)F)CC1 + ClCl -> O=C(CCl)N1CCN(C(F)(F)F)CC1 + Cl: -24.6
- CC(=O)N1CCN(C(F)(F)F)CC1 + C -> CC + O=CN1CCN(C(F)(F)F)CC1: 6.7
- CC(=O)NCC(=O)N=CCO + ClCl -> CC(=O)NC(Cl)C(=O)N=CCO + Cl: -24.6
- CC(=O)NCC(=O)N=CCO + O -> CC(=O)O + NCC(=O)N=CCO: 7.1
- CC(=O)NCC(=O)N=CCO -> CC(=O)NCC(=O)N=CC=O + [H][H]: 23.2
- CC(=O)NCC(=O)N=CCO + C -> CC=NC(=O)CNC(C)=O + CO: 6.3